## Interaction energies, computed (isolated molecules, molecules kept rigid in the shapes that they have in contact, zero with the same shapes far apart, ±0.004 eV)

### Nc1cc[nH]n1 and COC=O, H···O

| distance (Å) | interaction energy (eV) |
| --- | --- |
| 1.54 | -0.125 |
| 1.74 | -0.320 |
| 1.94 | -0.362 |
| 2.14 | -0.340 |
| 2.34 | -0.295 |
| 2.64 | -0.225 |
| 2.94 | -0.167 |
| 3.44 | -0.102 |
| 3.94 | -0.065 |
| 4.94 | -0.029 |
| 5.94 | -0.016 |
| 7.94 | -0.006 |

### CNC and CC=O, N···C

| distance (Å) | interaction energy (eV) |
| --- | --- |
| 2.48 | -0.112 |
| 2.68 | -0.203 |
| 2.88 | -0.224 |
| 3.08 | -0.211 |
| 3.28 | -0.186 |
| 3.58 | -0.143 |
| 3.88 | -0.107 |
| 4.38 | -0.065 |
| 4.88 | -0.041 |
| 5.88 | -0.017 |
| 6.88 | -0.009 |
| 8.88 | -0.003 |

### CC/C=C/Cl and CCl, C···Cl

| distance (Å) | interaction energy (eV) |
| --- | --- |
| 3.24 | -0.067 |
| 3.44 | -0.119 |
| 3.64 | -0.130 |
| 3.84 | -0.124 |
| 4.04 | -0.110 |
| 4.34 | -0.087 |
| 4.64 | -0.067 |
| 5.14 | -0.043 |
| 5.64 | -0.028 |
| 6.64 | -0.013 |
| 7.64 | -0.007 |
| 9.64 | -0.003 |

### N/C=C/C=C/[SiH3] and C1CO1, H···O

| distance (Å) | interaction energy (eV) |
| --- | --- |
| 1.66 | -0.087 |
| 1.86 | -0.222 |
| 2.06 | -0.252 |
| 2.26 | -0.237 |
| 2.46 | -0.206 |
| 2.76 | -0.157 |
| 3.06 | -0.117 |
| 3.56 | -0.072 |
| 4.06 | -0.046 |
| 5.06 | -0.022 |
| 6.06 | -0.012 |
| 8.06 | -0.005 |